**Isomers, calculated (isolated molecules, 298.15 K)**

**C11H15BrF3NO4S (±0.3 kcal/mol)**

isomer: ΔH relative to the lowest isomer listed (kcal/mol)
O=[N+]([O-])[C@]12CCCC[C@H](Br)S[C@@H]1C[C@](O)(OC(F)(F)F)C2: 4.1
O=[N+]([O-])[C@]12CCCC[C@@H](Br)S[C@H]1C[C@](O)(OC(F)(F)F)C2: 3.8
O=[N+]([O-])[C@]12CCCC[C@@H](Br)S[C@@H]1C[C@](O)(OC(F)(F)F)C2: 1.5
O=[N+]([O-])[C@]12CCCC[C@H](Br)S[C@H]1C[C@@](O)(OC(F)(F)F)C2: 0.0

**C8H12F2 (±0.2 kcal/mol)**

CC/C(=C\C(F)F)C1CC1: 0.2
CC/C(=C/C(F)F)C1CC1: 0.0

**C9H16N2O5S2 (±0.8 kcal/mol)**

CCO[C@](CO)(Cc1ncno1)SCS(C)(=O)=O: 22.0
NS(=O)(=O)CCO[C@H]1[C@H]2SC[C@@H](NCC(=O)O)[C@@H]12: 0.0

**C10H9N3 (±0.6 kcal/mol)**

C#C[C@](N)(C#N)Cc1ccncc1: 66.0
C(=C\c1c[nH]nn1)/c1ccccc1: 41.4
C=Cc1nncc2cc(N)ccc12: 38.0
Nc1ccc(-c2ccccc2)nn1: 25.6
N#CCC[C@H](C#N)c1ccncc1: 25.0
c1cncc(Cc2cnccn2)c1: 22.3
c1ccc2c3c(ncc2c1)NCN3: 13.6
c1ncc2nc3c(cc2n1)CCC3: 6.3
CCc1nc2ccc(C#N)cc2[nH]1: 1.2
Nc1ncc(-c2ccccc2)cn1: 0.0

**C16H25N3O4 (±0.3 kcal/mol)**

C[C@H]([C@H]1CCN(C)CO1)C1(NC(=O)c2nocc2CCO)CC1: 0.0
C[C@H]([C@@H]1CCN(C)CO1)C1(NC(=O)c2nocc2CCO)CC1: 0.0

**C13H21NO (±0.2 kcal/mol)**

N#C[C@H]1CCC[C@H]([C@@H](O)C2CCCC2)C1: 1.8
N#C[C@H]1CCC[C@@H]([C@H](O)C2CCCC2)C1: 1.2
N#C[C@H]1CCC[C@@H]([C@@H](O)C2CCCC2)C1: 0.6
N#C[C@H]1CCC[C@H]([C@H](O)C2CCCC2)C1: 0.0

**C16H31F3NOPSi2 (±0.3 kcal/mol)**

C#CC[Si](C)(C)[C@H]1CC[C@@H](P(C)C)[C@]1(N[Si](C)(C)C)OC(F)(F)F: 3.8
C#CC[Si](C)(C)[C@H]1CC[C@@H](P(C)C)[C@@]1(N[Si](C)(C)C)OC(F)(F)F: 3.5
C#CC[Si](C)(C)[C@H]1CC[C@H](P(C)C)[C@@]1(N[Si](C)(C)C)OC(F)(F)F: 2.2
C#CC[Si](C)(C)[C@H]1CC[C@H](P(C)C)[C@]1(N[Si](C)(C)C)OC(F)(F)F: 0.0

**C10H11Cl (±0.5 kcal/mol)**

Cl[C@H]1CC[C@@H]1c1ccccc1: 4.8
Cc1ccc(C/C=C\Cl)cc1: 1.7
CCc1cccc(/C=C/Cl)c1: 0.5
C/C(=C/Cl)Cc1ccccc1: 0.2
C=C(C)Cc1cccc(Cl)c1: 0.1
CC/C=C/c1ccc(Cl)cc1: 0.0